**Geometry, computed (gas phase, Å, at the energy minimum)**

CC(C)[C@@H]1C[C@@H](O)CC[C@@H]1S(=O)(=O)c1ncon1, C11H18N2O4S:

Rotational constants (GHz): 0.653, 0.315, 0.253

36
C11H18N2O4S
C 1.0451 1.5437 1.6440
C -0.2162 1.4126 0.7922
C -0.7738 2.8117 0.5380
C 0.0725 0.6696 -0.5242
C -1.0899 0.7404 -1.5214
C -0.7872 0.0523 -2.8410
O 0.2269 0.8312 -3.4808
C -0.3235 -1.3818 -2.6370
C 0.8725 -1.4367 -1.6968
C 0.5679 -0.7812 -0.3450
S -0.5369 -1.8700 0.5735
O -0.1520 -3.2229 0.3144
O -1.9040 -1.4709 0.4557
C -0.0524 -1.5809 2.2662
N 1.2111 -1.8627 2.7280
C 1.0871 -1.5581 3.9764
O -0.1242 -1.1192 4.3228
N -0.8908 -1.1328 3.1547
H 1.7743 2.1784 1.1358
H 1.5289 0.5908 1.8529
H 0.8086 2.0101 2.6006
H -0.9718 0.8561 1.3520
H -0.1244 3.3679 -0.1417
H -1.7734 2.7871 0.1108
H -0.8284 3.3644 1.4755
H 0.9240 1.1780 -0.9935
H -1.9829 0.2949 -1.0836
H -1.3078 1.7830 -1.7433
H -1.6924 0.0611 -3.4551
H 0.4139 0.4363 -4.3348
H -1.1519 -1.9706 -2.2356
H -0.0583 -1.8253 -3.5996
H 1.2041 -2.4613 -1.5461
H 1.7001 -0.8730 -2.1298
H 1.4758 -0.8076 0.2621
H 1.8295 -1.6146 4.7535

CC(C)[C@@H]1C[C@@H](O)CC[C@H]1S(=O)(=O)c1ncon1, C11H18N2O4S:

Rotational constants (GHz): 0.632, 0.300, 0.251

36
C11H18N2O4S
C 1.1916 1.7296 -0.8863
C 1.5180 0.4827 -0.0678
C 2.9103 -0.0325 -0.4219
C 0.4686 -0.6358 -0.1978
C 0.2443 -1.0482 -1.6574
C -0.6905 -2.2346 -1.7997
O -0.0328 -3.3479 -1.2014
C -2.0246 -1.9484 -1.1281
C -1.8417 -1.5341 0.3255
C -0.9047 -0.3221 0.4185
S -0.8304 0.1160 2.1570
O 0.2599 -0.5509 2.7922
O -2.1516 0.0456 2.7013
C -0.4678 1.8629 2.1299
N -1.2601 2.7621 1.4562
C -0.6906 3.8756 1.7774
O 0.3675 3.7471 2.5783
N 0.5158 2.3759 2.8093
H 1.8761 2.5374 -0.6250
H 0.1754 2.0885 -0.7190
H 1.3064 1.5394 -1.9540
H 1.5627 0.7625 0.9851
H 3.6587 0.7308 -0.2094
H 2.9921 -0.2853 -1.4791
H 3.1574 -0.9193 0.1611
H 0.8554 -1.5035 0.3416
H 1.1972 -1.3025 -2.1194
H -0.1815 -0.2119 -2.2177
H -0.8520 -2.4328 -2.8641
H -0.5873 -4.1227 -1.3119
H -2.5311 -1.1533 -1.6822
H -2.6664 -2.8308 -1.1816
H -2.8003 -1.2957 0.7795
H -1.4030 -2.3601 0.8882
H -1.3764 0.5430 -0.0594
H -0.9649 4.8735 1.4821

CC(C)[C@@H]1C[C@H](O)CC[C@@H]1S(=O)(=O)c1ncon1, C11H18N2O4S:

Rotational constants (GHz): 0.655, 0.305, 0.247

36
C11H18N2O4S
C 2.5601 1.2205 0.7471
C 1.0853 1.1344 0.3618
C 0.3221 2.2174 1.1221
C 0.5008 -0.2616 0.6450
C 1.3849 -1.4119 0.1484
C 0.8201 -2.7752 0.5195
O 1.6085 -3.8295 -0.0106
C -0.5839 -2.9514 -0.0136
C -1.4841 -1.8495 0.5269
C -0.9610 -0.4497 0.1848
S -1.2604 -0.1379 -1.5663
O -0.0943 -0.3647 -2.3581
O -2.5115 -0.7324 -1.9200
C -1.5734 1.6192 -1.5911
N -2.6263 2.1905 -0.9169
C -2.4920 3.4278 -1.2604
O -1.4632 3.6692 -2.0744
N -0.8410 2.4368 -2.2898
H 3.1909 0.6079 0.1074
H 2.9054 2.2505 0.6614
H 2.7095 0.9046 1.7825
H 1.0172 1.3305 -0.7104
H -0.7509 2.2027 0.9370
H 0.4718 2.0944 2.1973
H 0.6906 3.2054 0.8468
H 0.4399 -0.3533 1.7394
H 1.5051 -1.3614 -0.9343
H 2.3738 -1.3169 0.5997
H 0.7855 -2.8551 1.6154
H 2.5192 -3.6931 0.2582
H -0.5525 -2.9266 -1.1052
H -0.9663 -3.9288 0.2790
H -1.5165 -1.9053 1.6182
H -2.5025 -1.9617 0.1631
H -1.6117 0.2854 0.6640
H -3.0993 4.2690 -0.9737

CC(C)[C@@H]1C[C@@H](P(C)C)[C@](F)(Cc2nc[nH]n2)C[C@@H]1OC(F)(F)F, C15H24F4N3OP:

Rotational constants (GHz): 0.215, 0.192, 0.125

48
C15H24F4N3OP
C 2.6979 -0.1630 2.6201
C 1.5228 -0.7777 1.8595
C 1.1332 -2.0868 2.5458
C 0.3149 0.1769 1.7679
C -0.9690 -0.5033 1.2660
C -0.8452 -1.0112 -0.1723
P -2.3029 -2.0173 -0.7751
C -3.7273 -1.1979 0.0418
C -2.1217 -3.4792 0.3241
C -0.5050 0.1450 -1.1230
F -1.6291 0.9953 -1.1497
C -0.2672 -0.3332 -2.5556
C 0.2027 0.7301 -3.4848
N 1.5236 1.0456 -3.6469
C 1.4875 2.0203 -4.5307
N 0.2176 2.2746 -4.8804
N -0.6267 1.4515 -4.2205
C 0.6569 0.9858 -0.6074
C 0.4774 1.3796 0.8448
O 1.6122 2.1978 1.2315
C 1.3390 3.4797 1.4632
F 2.4638 4.0995 1.7802
F 0.4714 3.6520 2.4720
F 0.8052 4.1012 0.4015
H 3.1169 0.7006 2.1153
H 3.4862 -0.9058 2.7440
H 2.3784 0.1521 3.6157
H 1.8658 -1.0209 0.8498
H 0.6938 -1.8885 3.5262
H 0.4190 -2.6725 1.9687
H 2.0181 -2.7036 2.6994
H 0.1224 0.5554 2.7779
H -1.2462 -1.3168 1.9331
H -1.7823 0.2235 1.3104
H -0.0060 -1.7140 -0.2336
H -4.6245 -1.7642 -0.2070
H -3.8400 -0.1901 -0.3541
H -3.6330 -1.1531 1.1268
H -2.9773 -4.1348 0.1637
H -2.0783 -3.2238 1.3835
H -1.2241 -4.0341 0.0516
H -1.1945 -0.7582 -2.9315
H 0.4836 -1.1238 -2.5301
H 2.3311 2.5513 -4.9352
H -0.1425 2.9471 -5.5318
H 1.5888 0.4341 -0.7359
H 0.7339 1.8851 -1.2163
H -0.4215 1.9896 0.9375

CC(C)[C@@H]1C[C@@H](P(C)C)[C@@H](/N=C\c2cnccc2P(C)C)[C@H]1F, C18H29FN2P2:

Rotational constants (GHz): 0.339, 0.138, 0.110

52
C18H29FN2P2
C 4.7259 1.1719 -2.1702
C 3.8339 -0.0540 -2.0104
C 4.5427 -1.1132 -1.1710
C 2.4628 0.3526 -1.4599
C 2.4351 0.8235 0.0142
C 1.4182 -0.0935 0.7194
P 0.6076 0.4626 2.2873
C 2.0926 0.5039 3.3712
C 0.3852 2.2695 2.0413
C 0.4320 -0.4850 -0.3934
N -0.3812 0.6664 -0.7347
C -1.6293 0.5460 -0.9683
C -2.4825 -0.6673 -1.0139
C -2.0947 -1.7961 -1.7410
N -2.8418 -2.8924 -1.8833
C -4.0386 -2.8815 -1.2954
C -4.5341 -1.8051 -0.5702
C -3.7541 -0.6609 -0.4098
P -4.3288 0.8331 0.4832
C -3.3576 0.6496 2.0321
C -5.9679 0.2939 1.0984
C 1.4217 -0.7619 -1.5253
F 0.8182 -0.8088 -2.7758
H 5.6880 0.9011 -2.6047
H 4.9188 1.6384 -1.2022
H 4.2586 1.9167 -2.8143
H 3.6568 -0.4755 -3.0051
H 3.9468 -2.0172 -1.0471
H 5.4784 -1.4030 -1.6485
H 4.7890 -0.7330 -0.1786
H 2.0743 1.1533 -2.0918
H 2.1074 1.8592 0.0580
H 3.4134 0.7678 0.4896
H 1.9267 -1.0207 1.0132
H 1.8194 0.9357 4.3335
H 2.9000 1.0970 2.9394
H 2.4486 -0.5105 3.5482
H 1.3262 2.7896 1.8613
H -0.0705 2.6783 2.9436
H -0.2835 2.4464 1.2010
H -0.1540 -1.3680 -0.1280
H -2.1651 1.4770 -1.1551
H -1.1462 -1.7953 -2.2605
H -4.6363 -3.7766 -1.4144
H -5.5221 -1.8750 -0.1398
H -3.6524 1.4399 2.7226
H -2.2935 0.7561 1.8279
H -3.5259 -0.3206 2.4999
H -5.9228 -0.6381 1.6625
H -6.6709 0.1895 0.2734
H -6.3405 1.0799 1.7549
H 1.8660 -1.7458 -1.3630

CC(C)[C@@H]1C[C@@H](P(C)C)[C@H](/N=C/c2cnccc2P(C)C)[C@@H]1F, C18H29FN2P2:

Rotational constants (GHz): 0.333, 0.125, 0.113

52
C18H29FN2P2
C -0.7227 4.2806 2.7265
C -0.2155 3.7832 1.3772
C -0.5572 4.7864 0.2815
C -0.7829 2.4006 1.0696
C -0.4052 1.3068 2.0823
C -0.5351 -0.0336 1.3241
P -1.8079 -1.2529 1.8834
C -3.2470 -0.1543 2.2105
C -1.2424 -1.5281 3.6077
C -0.7880 0.3479 -0.1553
N -0.0793 -0.5361 -1.0441
C -0.7647 -1.3534 -1.7369
C -0.1333 -2.3577 -2.5921
C -0.9330 -2.9540 -3.5687
N -0.5245 -3.8875 -4.4259
C 0.7454 -4.2753 -4.2973
C 1.6212 -3.7663 -3.3447
C 1.2085 -2.7718 -2.4562
P 2.2951 -2.1678 -1.0968
C 3.7816 -3.2238 -1.3583
C 2.9698 -0.6236 -1.8305
C -0.3293 1.7972 -0.2501
F 1.0624 1.8410 -0.3066
H -0.3223 5.2697 2.9475
H -1.8127 4.3559 2.7207
H -0.4351 3.6143 3.5387
H 0.8720 3.6844 1.4291
H -0.1180 4.5067 -0.6750
H -0.1855 5.7776 0.5401
H -1.6393 4.8612 0.1519
H -1.8771 2.4788 1.0180
H 0.6289 1.4550 2.3975
H -1.0226 1.3540 2.9777
H 0.4111 -0.5789 1.3515
H -4.0382 -0.7524 2.6620
H -3.6347 0.2446 1.2729
H -3.0140 0.6739 2.8810
H -1.9700 -2.1471 4.1313
H -1.1139 -0.5948 4.1581
H -0.2941 -2.0643 3.5916
H -1.8690 0.3451 -0.3694
H -1.8610 -1.3542 -1.7163
H -1.9698 -2.6477 -3.6575
H 1.0833 -5.0381 -4.9875
H 2.6240 -4.1628 -3.3095
H 4.5247 -2.8994 -0.6291
H 3.5541 -4.2695 -1.1547
H 4.2189 -3.1319 -2.3533
H 2.2186 0.1585 -1.7894
H 3.2982 -0.7833 -2.8579
H 3.8272 -0.3180 -1.2299
H -0.6999 2.3051 -1.1396